Tautomeric equilibria (computed, gas phase, 298.15 K, from a machine-learned potential, ±1.5 kJ/mol):

| tautomer A | tautomer B | ΔH (A to B) (kJ/mol) | ΔG (A to B) (kJ/mol) | B at equilibrium (%) |
| --- | --- | --- | --- | --- |
| N=CC(O)C=CO | NCC(=O)CC=O | -65.0 | -69.0 | >99 |
| NC=C(O)CC=O | NCC(=O)CC=O | -20.6 | -23.2 | >99 |
| NCC(O)=CC=O | NCC(=O)CC=O | 8.9 | 4.6 | 13 |
| NCC(=O)C=CO | NCC(=O)CC=O | 19.5 | 17.0 | <1 |
| NC=C(O)CCc1ccccc1 | NCC(=O)CCc1ccccc1 | -26.6 | -29.0 | >99 |
| N=CC(O)CCc1ccccc1 | NCC(=O)CCc1ccccc1 | -29.4 | -32.4 | >99 |
| NCC(O)=CCc1ccccc1 | NCC(=O)CCc1ccccc1 | -38.9 | -41.1 | >99 |
| NCC(O)=COC(F)(F)F | NCC(=O)COC(F)(F)F | -36.1 | -38.9 | >99 |
| NC=C(O)COC(F)(F)F | NCC(=O)COC(F)(F)F | -20.9 | -23.6 | >99 |
| N=CC(O)COC(F)(F)F | NCC(=O)COC(F)(F)F | -18.5 | -22.8 | >99 |
| N=CC(O)CON=O | NCC(=O)CON=O | -20.4 | -24.7 | >99 |
| NC=C(O)CON=O | NCC(=O)CON=O | -22.2 | -25.7 | >99 |
| NCC(O)=CON=O | NCC(=O)CON=O | -33.4 | -35.4 | >99 |
| NCC(O)=C[N+](=O)[O-] | NCC(=O)C[N+](=O)[O-] | 2.1 | -1.6 | 66 |
| NCC(=O)C=[N+]([O-])O | NCC(=O)C[N+](=O)[O-] | -13.5 | -15.9 | >99 |
| N=CC(O)C[N+](=O)[O-] | NCC(=O)C[N+](=O)[O-] | -17.3 | -18.7 | >99 |
| NCC(O)=C=[N+]([O-])O | NCC(=O)C[N+](=O)[O-] | -185.1 | -183.3 | >99 |
| N=CC(O)Cc1ccc(F)cc1 | NCC(=O)Cc1ccc(F)cc1 | -27.6 | -32.4 | >99 |
| NC=C(O)Cc1ccc(F)cc1 | NCC(=O)Cc1ccc(F)cc1 | -30.4 | -32.6 | >99 |
| NCC(O)=Cc1ccc(F)cc1 | NCC(=O)Cc1ccc(F)cc1 | -21.4 | -25.6 | >99 |
| NCCC(O)=CC=O | NCCC(=O)CC=O | 13.3 | 10.7 | 1 |
| NCC=C(O)CC=O | NCCC(=O)CC=O | -24.8 | -24.5 | >99 |
| NCCC(=O)C=CO | NCCC(=O)CC=O | 18.6 | 15.3 | <1 |
| NCC=C(O)C=CO | NCCC(=O)CC=O | -28.1 | -32.8 | >99 |
| NCC=C(O)CCN | NCCC(=O)CCN | -35.0 | -34.6 | >99 |